## Reaction enthalpies from bond strengths, computed (isolated molecules, 298.15 K, bond dissociation enthalpies in kJ/mol, ±2 kJ/mol)

CSCOC(=O)C(N)C#N + hydrogen fluoride, F → N#CC(N)C(=O)OCF + methanethiol, CS: ΔH 39.3 kJ/mol
  broken: C-S in CSCOC(=O)C(N)C#N 308.2, F-H in hydrogen fluoride, F 570.3
  formed: C-F in N#CC(N)C(=O)OCF 478.9, S-H in methanethiol, CS 360.3